Computed effects of one substituent (isolated molecules, 298.15 K, ±2 kJ/mol)

**Deprotonation enthalpy**

substituent	molecule	product	deprotonation enthalpy (kJ/mol)
methoxycarbonyl	COC(=O)CNC(=O)NCS(C)(=O)=O	COC(=O)[CH-]NC(=O)NCS(C)(=O)=O	1440
cyano	CS(=O)(=O)CNC(=O)NCC#N	CS(=O)(=O)CNC(=O)N[CH-]C#N	1445
formyl	CS(=O)(=O)CNC(=O)NCC=O	CS(=O)(=O)CNC(=O)N[CH-]C=O	1435
carboxy	CS(=O)(=O)CNC(=O)NCC(=O)O	CS(=O)(=O)CNC(=O)N[CH-]C(=O)O	1430
carbamoyl	CS(=O)(=O)CNC(=O)NCC(N)=O	CS(=O)(=O)CNC(=O)N[CH-]C(N)=O	1473
methylsulfonyl	CS(=O)(=O)CNC(=O)NCS(C)(=O)=O	CS(=O)(=O)[CH-]NC(=O)NCS(C)(=O)=O	1451
acetyl	CC(=O)CNC(=O)NCS(C)(=O)=O	CC(=O)[CH-]NC(=O)NCS(C)(=O)=O	1423
nitro	CS(=O)(=O)CNC(=O)NC[N+](=O)[O-]	CS(=O)(=O)CNC(=O)N[CH-][N+](=O)[O-]	1403

**Hydrolysis of the C(=O)-N bond with O**

substituent	molecule	product	reaction enthalpy (kJ/mol)
hydroxy	CSCNC(=O)c1cccc(O)c1	CSCN + O=C(O)c1cccc(O)c1	22
H	CSCNC(=O)c1ccccc1	CSCN + O=C(O)c1ccccc1	21
mercapto	CSCNC(=O)c1cccc(S)c1	CSCN + O=C(O)c1cccc(S)c1	21
phenyl	CSCNC(=O)c1cccc(-c2ccccc2)c1	CSCN + O=C(O)c1cccc(-c2ccccc2)c1	22
carboxy	CSCNC(=O)c1cccc(C(=O)O)c1	CSCN + O=C(O)c1cccc(C(=O)O)c1	23
methylsulfonyl	CSCNC(=O)c1cccc(S(C)(=O)=O)c1	CS(=O)(=O)c1cccc(C(=O)O)c1 + CSCN	24
bromo	CSCNC(=O)c1cccc(Br)c1	CSCN + O=C(O)c1cccc(Br)c1	21
vinyl	C=Cc1cccc(C(=O)NCSC)c1	C=Cc1cccc(C(=O)O)c1 + CSCN	21
ethynyl	C#Cc1cccc(C(=O)NCSC)c1	C#Cc1cccc(C(=O)O)c1 + CSCN	21
amino	CSCNC(=O)c1cccc(N)c1	CSCN + Nc1cccc(C(=O)O)c1	22
hydroxymethyl	CSCNC(=O)c1cccc(CO)c1	CSCN + O=C(O)c1cccc(CO)c1	21
chloro	CSCNC(=O)c1cccc(Cl)c1	CSCN + O=C(O)c1cccc(Cl)c1	21
tert-butyl	CSCNC(=O)c1cccc(C(C)(C)C)c1	CC(C)(C)c1cccc(C(=O)O)c1 + CSCN	21
cyclopropyl	CSCNC(=O)c1cccc(C2CC2)c1	CSCN + O=C(O)c1cccc(C2CC2)c1	22
cyano	CSCNC(=O)c1cccc(C#N)c1	CSCN + N#Cc1cccc(C(=O)O)c1	22
dimethylamino	CSCNC(=O)c1cccc(N(C)C)c1	CN(C)c1cccc(C(=O)O)c1 + CSCN	22
isopropyl	CSCNC(=O)c1cccc(C(C)C)c1	CC(C)c1cccc(C(=O)O)c1 + CSCN	21
ethyl	CCc1cccc(C(=O)NCSC)c1	CCc1cccc(C(=O)O)c1 + CSCN	21
methoxy	COc1cccc(C(=O)NCSC)c1	COc1cccc(C(=O)O)c1 + CSCN	22
trifluoromethyl	CSCNC(=O)c1cccc(C(F)(F)F)c1	CSCN + O=C(O)c1cccc(C(F)(F)F)c1	22

**Proton affinity**

substituent	molecule	product	proton affinity (kJ/mol)
methyl	COC(=O)C(C)N	COC(=[OH+])C(C)N	881
nitro	COC(=O)C(N)[N+](=O)[O-]	COC(=[OH+])C(N)[N+](=O)[O-]	802
vinyl	C=CC(N)C(=O)OC	C=CC(N)C(=[OH+])OC	878
carboxy	COC(=O)C(N)C(=O)O	COC(=[OH+])C(N)C(=O)O	846
dimethylamino	COC(=O)C(N)N(C)C	COC(=[OH+])C(N)N(C)C	878
phenyl	COC(=O)C(N)c1ccccc1	COC(=[OH+])C(N)c1ccccc1	891
methylthio	COC(=O)C(N)SC	COC(=[OH+])C(N)SC	861
methoxy	COC(=O)C(N)OC	COC(=[OH+])C(N)OC	860
methylsulfonyl	COC(=O)C(N)S(C)(=O)=O	COC(=[OH+])C(N)S(C)(=O)=O	837
bromo	COC(=O)C(N)Br	COC(=[OH+])C(N)Br	824
ethyl	CCC(N)C(=O)OC	CCC(N)C(=[OH+])OC	886
H	COC(=O)CN	COC(=[OH+])CN	870
mercapto	COC(=O)C(N)S	COC(=[OH+])C(N)S	849
amino	COC(=O)C(N)N	COC(=[OH+])C(N)N	870
hydroxymethyl	COC(=O)C(N)CO	COC(=[OH+])C(N)CO	883
chloro	COC(=O)C(N)Cl	COC(=[OH+])C(N)Cl	824
acetyl	COC(=O)C(N)C(C)=O	COC(=[OH+])C(N)C(C)=O	865
trifluoromethyl	COC(=O)C(N)C(F)(F)F	COC(=[OH+])C(N)C(F)(F)F	831
hydroxy	COC(=O)C(N)O	COC(=[OH+])C(N)O	846
cyano	COC(=O)C(N)C#N	COC(=[OH+])C(N)C#N	815